Distorted molecules: calculated positions (Å), displacements from the relaxed shape (Å), forces (eV/Å, ±0.009) and work on the way back, half of force times distance (eV); atoms in the order of the SMILES, hydrogens last

NC(=O)/N=C\C=C/CO:

atom x y z dx dy dz Fx Fy Fz work
N1 2.151 -1.510 -0.163 -0.179 -0.031 -0.015 -0.033 5.638 11.903 0.174
C2 1.799 -0.190 -0.150 0.138 0.117 0.108 -6.366 -1.740 -5.076 0.815
O3 1.683 0.599 0.716 -0.020 0.026 0.129 1.802 1.082 1.894 -0.118
N4 0.951 0.002 -1.455 -0.020 0.166 0.019 -4.043 -1.075 -0.405 0.053
C5 -0.505 -0.255 -1.542 -0.208 0.029 -0.051 8.606 1.078 6.839 1.054
C6 -1.254 -0.653 -0.236 -0.083 0.087 0.149 2.259 -5.558 -9.145 1.017
C7 -1.637 0.095 0.687 -0.063 0.154 -0.002 -5.174 -4.943 5.788 0.223
C8 -1.584 1.421 1.061 -0.295 0.051 0.025 30.159 -13.352 1.667 4.768
O9 -0.524 1.997 -0.064 0.047 -0.082 -0.126 -2.367 0.462 1.489 0.168
H10 2.976 -1.528 0.495 -0.026 0.027 -0.098 -1.340 -0.562 0.025 -0.009
H11 2.488 -1.929 -0.829 0.048 0.126 0.132 3.344 -4.876 -10.110 0.894
H12 -0.871 -0.013 -2.443 -0.096 0.113 0.012 -1.541 0.519 -3.030 -0.085
H13 -1.460 -1.859 -0.576 0.082 -0.108 -0.058 -0.007 3.164 2.255 0.237
H14 -2.377 -0.837 1.492 -0.158 -0.260 0.099 1.926 3.226 -1.622 0.652
H15 -2.211 1.861 1.022 0.033 -0.019 -0.149 -24.464 17.333 -1.464 0.459
H16 -0.925 1.522 2.024 -0.146 0.127 0.018 -1.794 -0.015 -1.449 -0.117
H17 0.407 1.899 0.219 0.054 0.100 0.068 -0.968 -0.379 0.441 0.030

Sum of the work: 10.215 eV. Energy above the relaxed shape: 10.140 eV

C=C[C@@H](O)OC/C=C/c1cccs1:

atom x y z dx dy dz Fx Fy Fz work
C1 3.321 2.560 -0.427 -0.152 0.040 -0.019 5.582 -1.415 3.995 0.490
C2 2.878 2.001 0.708 -0.019 0.074 0.072 -5.552 1.774 -5.716 0.087
C3 1.297 1.814 0.817 -0.128 0.125 0.041 7.907 -9.672 -6.617 1.246
O4 0.901 2.152 1.879 -0.041 -0.073 -0.111 -4.557 9.153 12.604 0.940
O5 0.707 2.234 -0.263 -0.060 -0.005 0.066 1.653 3.142 -3.438 0.171
C6 -0.557 1.926 -0.398 0.053 0.059 0.008 -4.869 -3.936 -0.704 0.248
C7 -0.837 0.350 -0.879 -0.055 -0.082 -0.098 0.338 4.880 3.419 0.377
C8 -1.448 -0.454 -0.039 -0.045 0.001 -0.045 0.261 1.275 0.585 0.018
C9 -1.644 -1.782 -0.268 -0.032 0.080 0.017 0.056 -4.446 -2.400 0.199
C10 -2.273 -2.704 0.506 -0.057 0.079 -0.028 2.114 -2.218 -3.853 0.094
C11 -2.227 -4.078 -0.040 0.032 0.009 -0.014 -1.183 2.092 2.255 0.025
C12 -1.726 -4.103 -1.263 -0.042 0.032 0.001 1.282 -0.501 -1.613 0.036
S13 -0.984 -2.587 -1.797 0.110 0.016 -0.044 -1.593 -0.305 1.675 0.127
H14 2.789 2.907 -1.203 -0.097 0.052 0.045 -1.849 1.010 -2.473 -0.060
H15 4.500 2.620 -0.405 -0.041 -0.055 0.028 -2.400 0.276 -0.729 -0.031
H16 3.465 1.668 1.416 -0.020 0.080 -0.063 2.694 -1.625 3.616 0.206
H17 1.058 0.616 0.914 -0.152 -0.004 0.064 1.010 1.696 -0.868 0.108
H18 1.106 3.205 1.997 -0.101 0.056 -0.015 -0.800 -3.379 -0.035 0.054
H19 -1.048 2.476 -1.166 -0.020 -0.043 0.006 0.117 0.900 -0.636 0.022
H20 -1.177 2.071 0.509 -0.068 -0.007 -0.033 0.428 -0.106 -0.154 0.012
H21 -0.414 0.086 -1.764 -0.057 -0.037 -0.033 0.938 -0.907 -2.495 -0.031
H22 -1.760 -0.203 0.949 0.039 -0.082 -0.012 -0.199 0.959 0.496 0.046
H23 -2.645 -2.459 1.390 -0.032 0.066 -0.114 -1.680 0.905 3.714 0.155
H24 -2.612 -4.905 0.546 0.079 0.041 0.084 -0.037 -0.047 -0.455 0.022
H25 -1.686 -5.025 -1.841 -0.110 -0.039 0.074 0.338 0.493 -0.174 0.035

Sum of the work: 4.596 eV. Energy above the relaxed shape: 4.322 eV